Reaction enthalpies from bond strengths, computed (isolated molecules, 298.15 K, bond dissociation enthalpies in kcal/mol, ±0.5 kcal/mol)

[O-][O+]=CCc1ccccc1 + N -> NCC=[O+][O-] + c1ccccc1: ΔH 12.2 kcal/mol
  broken: C-C in [O-][O+]=CCc1ccccc1 69.0, N-H in N 107.2
  formed: C-N in NCC=[O+][O-] 51.4, C-H in c1ccccc1 112.6